Isomers (computed, gas phase, 298.15 K):

C11H21N3O2 (±1.1 kJ/mol)

isomer	ΔH relative to the lowest isomer listed (kJ/mol)
O=C(O[C@H]1CCNCN1)[C@H]1CCCNCC1	0.0
O=C(O[C@H]1CCNCN1)[C@@H]1CCCNCC1	8.9

C8H15NO2 (±0.9 kJ/mol)

isomer	ΔH relative to the lowest isomer listed (kJ/mol)
C1CCO[C@H]2NCO[C@H]2CC1	0.0
C1CCO[C@H]2NCO[C@@H]2CC1	9.6

C11H18N4O7 (±1.3 kJ/mol)

isomer	ΔH relative to the lowest isomer listed (kJ/mol)
C=C(C(N)=O)[C@]1(O)C[C@H]([C@H](O)OC/C=N/O)CN1C[N+](=O)[O-]	0.0
C=C(C(N)=O)[C@]1(O)C[C@H]([C@H](O)OC/C=N\O)CN1C[N+](=O)[O-]	5.0
C=C(C(N)=O)[C@]1(O)C[C@H]([C@@H](O)OC/C=N\O)CN1C[N+](=O)[O-]	14.0
C=C(C(N)=O)[C@]1(O)C[C@H]([C@@H](O)OC/C=N/O)CN1C[N+](=O)[O-]	15.4

C9H18O2Si (±0.9 kJ/mol)

isomer	ΔH relative to the lowest isomer listed (kJ/mol)
C=C(CO)CO/C=C/[Si](C)(C)C	0.0
C=C(CO)CO/C=C\[Si](C)(C)C	3.8

C11H10O3 (±1 kJ/mol)

isomer	ΔH relative to the lowest isomer listed (kJ/mol)
O=C[C@H](/C=C/c1ccccc1)C(=O)O	0.0
O=C[C@H](/C=C\c1ccccc1)C(=O)O	7.4

C13H15N (±1 kJ/mol)

isomer	ΔH relative to the lowest isomer listed (kJ/mol)
CC(C)/C=C/Cc1ccc(C#N)cc1	0.0
CC(C)/C=C\Cc1ccc(C#N)cc1	5.4

C13H18O (±3 kJ/mol)

isomer	ΔH relative to the lowest isomer listed (kJ/mol)
Cc1ccc(C(=O)CC(C)(C)C)cc1	0.0
CC(=O)CCc1cccc(C(C)C)c1	7.7
OCCc1cccc2c1CCCCC2	21.2
OCC[C@H]1CC[C@H](c2ccccc2)C1	43.5
COc1cccc(/C=C/CC(C)C)c1	105.3
C=C/C=C(/C(=O)C1CCC1)C1CCC1	289.1

C12H13NO3 (±1.1 kJ/mol)

isomer	ΔH relative to the lowest isomer listed (kJ/mol)
O=C(/C=C/CCc1ccccc1)C[N+](=O)[O-]	0.0
O=C(/C=C\CCc1ccccc1)C[N+](=O)[O-]	5.9